# Bond lengths and angles, computed (gas phase, atoms numbered as in the SMILES, hydrogens last)

## Clc1ccc([C@H]2N[C@@H]2C2CC2)cc1

bond: length (Å)
Cl1-C2: 1.733
C2:C3: 1.388
C3:C4: 1.390
C4:C5: 1.394
C5-C6: 1.483
C6-N7: 1.475
N7-C8: 1.466
C8-C9: 1.484
C9-C10: 1.505
C10-C11: 1.503
C5:C12: 1.394
C12:C13: 1.389
C13:C2: 1.389
C8-C6: 1.485
C11-C9: 1.503

angle: value (degrees)
Cl1-C2-C3: 119.4
Cl1-C2-C13: 119.5
C3-C2-C13: 121.1
C2-C3-C4: 119.0
C3-C4-C5: 121.0
C4-C5-C6: 119.9
C4-C5-C12: 119.0
C6-C5-C12: 121.0
C5-C6-N7: 117.0
C5-C6-C8: 121.8
N7-C6-C8: 59.4
C6-N7-C8: 60.7
N7-C8-C9: 120.2
N7-C8-C6: 59.9

## CS(=O)(=O)c1nsnc1NCc1c(F)cc(/C=N\O)cc1NO

bond: length (Å)
C1-S2: 1.760
S2=O3: 1.427
S2=O4: 1.438
S2-C5: 1.766
C5:N6: 1.315
N6:S7: 1.621
S7:N8: 1.635
N8:C9: 1.328
C9-N10: 1.351
N10-C11: 1.455
C11-C12: 1.510
C12:C13: 1.386
C13-F14: 1.348
C13:C15: 1.376
C15:C16: 1.400
C16-C17: 1.468
C17=N18: 1.282
N18-O19: 1.395
C16:C20: 1.398
C20:C21: 1.394
C21-N22: 1.410
N22-O23: 1.420
C9:C5: 1.441
C21:C12: 1.404

angle: value (degrees)
C1-S2-O3: 108.7
C1-S2-O4: 108.9
C1-S2-C5: 102.8
O3-S2-O4: 120.0
O3-S2-C5: 109.5
O4-S2-C5: 105.6
S2-C5-N6: 119.6
S2-C5-C9: 125.9
N6-C5-C9: 114.5
C5-N6-S7: 107.2
N6-S7-N8: 98.8
S7-N8-C9: 108.0
N8-C9-N10: 122.9
N8-C9-C5: 111.4

## CSc1ncccc1Cc1ccccc1

bond: length (Å)
C1-S2: 1.796
S2-C3: 1.762
C3:N4: 1.327
N4:C5: 1.340
C5:C6: 1.382
C6:C7: 1.394
C7:C8: 1.384
C8-C9: 1.511
C9-C10: 1.502
C10:C11: 1.394
C11:C12: 1.391
C12:C13: 1.391
C13:C14: 1.391
C14:C15: 1.391
C8:C3: 1.411
C15:C10: 1.394

angle: value (degrees)
C1-S2-C3: 100.7
S2-C3-N4: 118.3
S2-C3-C8: 117.6
N4-C3-C8: 124.1
C3-N4-C5: 117.7
N4-C5-C6: 123.3
C5-C6-C7: 118.3
C6-C7-C8: 119.9
C7-C8-C9: 123.5
C7-C8-C3: 116.7
C9-C8-C3: 119.8
C8-C9-C10: 114.4
C9-C10-C11: 120.6
C9-C10-C15: 120.6

## NCNC(=O)[C@]1(S(N)(=O)=O)Oc2nsnc21

bond: length (Å)
N1-C2: 1.434
C2-N3: 1.469
N3-C4: 1.335
C4=O5: 1.223
C4-C6: 1.519
C6-S7: 1.817
S7-N8: 1.614
S7=O9: 1.420
S7=O10: 1.421
C6-O11: 1.494
O11-C12: 1.390
C12:N13: 1.292
N13:S14: 1.680
S14:N15: 1.676
N15:C16: 1.302
C16-C6: 1.522
C16:C12: 1.386

angle: value (degrees)
N1-C2-N3: 115.6
C2-N3-C4: 120.0
N3-C4-O5: 125.3
N3-C4-C6: 115.5
O5-C4-C6: 119.2
C4-C6-S7: 110.5
C4-C6-O11: 113.9
C4-C6-C16: 119.6
S7-C6-O11: 108.7
S7-C6-C16: 114.3
O11-C6-C16: 87.6
C6-S7-N8: 103.7
C6-S7-O9: 106.7
C6-S7-O10: 105.1